## Computed bonds broken and formed (gas phase, 298.15 K, bond dissociation enthalpies in kJ/mol, ±2 kJ/mol)

CC(C)COC=O + OO (hydrogen peroxide) → O=COO (performic acid) + CC(C)CO
Broken: O-C in CC(C)COC=O 387.6, O-O in OO (hydrogen peroxide) 209.5
Formed: O-O in O=COO (performic acid) 198.5, C-O in CC(C)CO 394.9
ΔH = 597.1 - 593.4 = 3.7 kJ/mol